Relaxed molecules, computed positions (Å). Atoms in no particular order

atom x y z
H1 -0.449 2.124 0.193
Br2 -2.043 -0.101 -1.031
H3 -0.189 -2.170 0.095
H4 -0.986 -0.086 1.182
H5 1.190 -1.224 0.678
C6 0.209 1.277 0.019
C7 0.363 -1.242 -0.034
H8 0.610 1.350 -0.990
H9 0.776 -1.220 -1.041
H10 1.039 1.328 0.726
C11 -0.519 -0.036 0.203

SMILES: CC(C)Br


atom x y z
C1 0.347 0.715 -0.199
P2 1.179 2.038 -1.234
H3 -2.508 -1.026 3.423
H4 0.264 1.029 -3.243
H5 1.838 0.297 -2.853
C6 0.777 -0.670 -0.557
H7 2.038 -2.334 -0.263
H8 3.235 0.786 -0.748
N9 -1.083 0.890 -0.380
H10 2.240 -0.945 0.939
H11 -3.693 -0.611 2.206
C12 -1.687 -0.561 1.503
H13 -2.195 -3.114 2.391
H14 -0.678 -0.931 1.636
H15 -3.184 -2.739 1.170
H16 -1.333 1.832 -0.638
C17 1.738 -1.350 0.070
H18 0.272 -1.106 -1.413
C19 1.272 1.227 -2.878
C20 2.912 1.827 -0.688
H21 0.650 0.929 0.837
N22 -3.021 -2.579 2.157
H23 3.547 2.434 -1.333
C24 -1.964 0.335 0.547
H25 -2.985 0.676 0.417
H26 3.028 2.187 0.333
C27 -2.759 -1.150 2.369
H28 1.752 1.916 -3.572

SMILES: C=C[C@H](N/C=C/CN)P(C)C


atom x y z
O1 2.248 1.856 1.076
C2 -1.019 -2.926 1.710
H3 3.011 1.382 1.409
C4 0.183 -3.026 -0.375
F5 0.462 1.404 -2.369
H6 0.699 -3.598 -1.132
C7 -0.621 -0.935 0.452
C8 -0.203 2.567 -2.310
C9 -1.158 -1.548 1.568
H10 0.445 -1.138 -1.390
C11 -0.060 2.665 0.020
H12 -0.645 3.168 0.786
H13 -1.436 -3.420 2.576
H14 -1.678 -0.954 2.306
F15 -1.075 2.601 -3.298
H16 -0.243 -4.734 0.855
O17 -0.837 0.431 0.274
N18 1.295 0.821 0.972
C19 -0.347 -3.664 0.742
C20 0.217 1.252 0.447
H21 0.877 3.196 -0.119
O22 -0.867 2.723 -1.157
C23 0.046 -1.652 -0.529
F24 0.704 3.529 -2.514

SMILES: O/N=C(\COC(F)(F)F)Oc1ccccc1


atom x y z
H1 1.234 2.228 0.158
C2 0.322 1.011 -1.383
H3 0.794 -2.434 1.664
C4 0.179 -0.180 -0.549
H5 -0.519 1.088 -2.071
C6 -1.264 -2.210 1.912
C7 0.385 2.260 -0.516
H8 -0.189 -3.209 0.432
C9 -0.090 -2.307 1.037
N10 -2.184 -2.146 2.607
C11 0.059 -1.135 0.176
H12 1.227 0.939 -1.984
H13 -0.528 2.387 0.058
Cl14 0.574 3.707 -1.539

SMILES: N#CCC#CCCCl


atom x y z
H1 -1.912 -2.402 0.840
H2 0.680 0.956 1.548
H3 -1.785 0.858 -1.940
C4 0.368 0.878 0.504
H5 -0.767 -1.780 2.028
H6 -2.693 1.847 0.862
C7 3.507 -0.215 -1.086
O8 1.389 0.173 -0.235
H9 -0.856 -0.635 -2.091
H10 3.663 -1.138 -0.529
H11 -2.577 -0.699 -1.704
C12 -2.564 0.830 1.236
C13 -1.007 -1.804 0.964
S14 3.089 2.081 0.415
H15 0.302 1.901 0.125
H16 -3.523 0.320 1.144
H17 -2.323 0.892 2.299
H18 -0.194 -2.314 0.447
H19 4.462 0.262 -1.272
H20 3.022 -0.472 -2.026
Si21 -1.244 -0.084 0.287
C22 -1.653 -0.145 -1.530
C23 2.616 0.689 -0.290

SMILES: CC(=S)OC[Si](C)(C)C


atom x y z
O1 1.821 0.782 -3.580
H2 -2.985 0.697 0.832
O3 2.275 -0.110 -1.547
O4 0.174 0.154 -2.342
H5 -2.450 -1.590 4.413
C6 -0.149 -0.622 2.121
H7 -1.017 1.500 -0.366
Cl8 3.663 2.576 -3.021
C9 -0.349 -0.390 -1.113
H10 -0.026 -1.750 3.940
C11 3.190 1.027 -3.752
C12 -2.039 -1.128 3.527
H13 -1.345 -0.738 -1.371
C14 -0.973 0.073 1.235
H15 0.912 -0.689 1.916
H16 3.357 1.105 -4.818
H17 0.605 1.038 0.157
C18 1.493 0.239 -2.389
C19 -2.868 -0.439 2.650
H20 0.265 -1.234 -0.806
C21 -0.403 0.667 -0.024
H22 3.789 0.255 -3.284
C23 -2.337 0.156 1.511
H24 -3.927 -0.361 2.852
C25 -0.677 -1.218 3.260

SMILES: O=C(OCCl)OCCc1ccccc1


atom x y z
H1 0.530 -2.276 1.808
S2 -0.133 2.157 1.315
H3 1.552 -1.527 0.141
C4 -0.198 -1.457 1.911
C5 -0.694 -1.213 -3.599
C6 -0.055 -0.009 -3.658
C7 -0.958 0.607 0.884
C8 0.601 0.312 -2.437
C9 0.235 1.806 3.043
H10 -1.773 0.417 1.577
H11 -0.055 0.622 -4.533
S12 -0.504 -1.959 -2.069
C13 0.451 -0.654 -1.482
H14 -1.349 0.749 -0.122
N15 -0.087 -0.544 0.910
H16 1.633 0.233 0.021
H17 -1.266 -1.700 -4.369
C18 0.972 -0.631 -0.079
H19 0.902 0.952 3.133
H20 1.155 1.222 -2.261
O21 -1.002 -1.407 2.819
H22 -0.681 1.611 3.596
H23 0.726 2.688 3.447

SMILES: CSCN(C=O)Cc1cccs1


atom x y z
H1 -1.952 -0.827 -1.296
C2 -0.410 1.256 -0.749
H3 0.835 0.675 1.891
H4 1.189 2.565 -1.377
H5 -1.209 1.663 -1.368
C6 0.645 2.313 -0.463
H7 -1.085 -1.939 -2.341
O8 0.989 1.628 1.848
H9 2.325 2.733 0.796
C10 -0.837 -2.362 -0.245
H11 -1.413 -0.949 1.281
H12 0.963 -0.917 0.416
H13 0.019 -3.012 -0.439
S14 0.309 -0.164 -1.629
O15 0.649 -1.169 1.297
C16 -1.023 -1.387 -1.404
H17 -0.777 -2.470 1.902
C18 1.634 1.908 0.621
H19 0.129 3.217 -0.134
C20 -0.652 -1.722 1.121
H21 2.230 1.052 0.292
H22 -0.840 0.912 0.190
H23 -1.721 -3.004 -0.208

SMILES: OCCCSCCCO